Calculated vibrations (gas phase, harmonic)

C=C/C=C\c1ccc(O)c([N+](=O)[O-])n1, C9H8N2O3:

Vibrational wavenumbers, cm⁻¹: 33, 60, 93, 121, 129, 159, 216, 297, 313, 335, 395, 423, 426, 457, 494, 567, 578, 663, 676, 699, 746, 754, 788, 814, 822, 845, 869, 922, 939, 968, 988, 994, 1052, 1119, 1150, 1158, 1222, 1270, 1287, 1302, 1317, 1357, 1394, 1408, 1446, 1486, 1527, 1588, 1618, 1638, 1665, 1683, 3142, 3144, 3170, 3197, 3215, 3217, 3244, 3551
Zero-point energy: 426 kJ/mol
Entropy at 298.15 K (vibrations below 60 cm^-1 counted as 60): 457.3 J/(mol K)
Rotational constants (GHz): 1.126, 0.492, 0.343

C[C@@H]([C@@H]1CCCc2ccccc2CC1)[C@@H]1CCC[C@H]2NCCC[C@H]12, C23H35N:

Vibrational wavenumbers, cm⁻¹: 32, 36, 44, 76, 100, 113, 123, 153, 158, 177, 191, 205, 220, 233, 265, 276, 290, 314, 343, 357, 365, 381, 397, 409, 425, 432, 448, 459, 471, 488, 501, 525, 550, 571, 583, 601, 608, 664, 730, 745, 769, 773, 777, 801, 825, 832, 836, 857, 874, 883, 889, 898, 902, 910, 919, 935, 959, 969, 983, 996, 997, 1003, 1009, 1028, 1047, 1056, 1063, 1065, 1072, 1077, 1091, 1101, 1110, 1116, 1123, 1136, 1147, 1158, 1174, 1175, 1179, 1185, 1194, 1198, 1203, 1211, 1232, 1238, 1246, 1264, 1271, 1275, 1290, 1291, 1303, 1312, 1319, 1321, 1330, 1332, 1343, 1343, 1351, 1357, 1362, 1368, 1372, 1374, 1380, 1383, 1387, 1391, 1397, 1414, 1414, 1418, 1421, 1426, 1481, 1483, 1485, 1486, 1487, 1491, 1494, 1496, 1501, 1506, 1509, 1512, 1514, 1516, 1518, 1530, 1627, 1652, 2891, 2931, 2985, 3010, 3011, 3015, 3021, 3022, 3025, 3029, 3032, 3034, 3034, 3035, 3040, 3041, 3048, 3062, 3064, 3066, 3077, 3078, 3079, 3083, 3087, 3092, 3095, 3110, 3112, 3124, 3162, 3165, 3187, 3203, 3506
Zero-point energy: 1426 kJ/mol
Entropy at 298.15 K (vibrations below 60 cm^-1 counted as 60): 621.6 J/(mol K)
Rotational constants (GHz): 0.643, 0.104, 0.095

C[C@@H]([C@@H]1CCCc2ccccc2CC1)[C@H]1CCC[C@@H]2NCCC[C@H]12, C23H35N:

Vibrational wavenumbers, cm⁻¹: 21, 29, 54, 71, 101, 110, 122, 151, 163, 170, 183, 206, 209, 232, 252, 264, 271, 289, 305, 341, 359, 372, 384, 409, 412, 436, 448, 451, 488, 499, 518, 530, 578, 587, 602, 612, 616, 635, 726, 743, 749, 768, 773, 780, 816, 838, 842, 852, 870, 873, 884, 888, 907, 914, 921, 941, 958, 962, 972, 982, 987, 996, 1008, 1025, 1036, 1052, 1062, 1063, 1071, 1078, 1094, 1096, 1114, 1115, 1130, 1141, 1147, 1151, 1152, 1161, 1171, 1175, 1191, 1202, 1210, 1229, 1234, 1241, 1248, 1255, 1264, 1270, 1286, 1291, 1309, 1316, 1328, 1331, 1335, 1336, 1339, 1347, 1354, 1363, 1364, 1368, 1369, 1374, 1376, 1378, 1384, 1389, 1396, 1399, 1401, 1412, 1415, 1428, 1482, 1482, 1484, 1488, 1490, 1493, 1497, 1498, 1500, 1501, 1507, 1511, 1512, 1515, 1519, 1531, 1628, 1652, 2971, 2996, 3007, 3007, 3012, 3016, 3016, 3020, 3022, 3028, 3029, 3031, 3035, 3038, 3040, 3044, 3049, 3059, 3063, 3073, 3076, 3079, 3085, 3093, 3093, 3094, 3101, 3103, 3109, 3119, 3162, 3166, 3187, 3203, 3507
Zero-point energy: 1425 kJ/mol
Entropy at 298.15 K (vibrations below 60 cm^-1 counted as 60): 626.1 J/(mol K)
Rotational constants (GHz): 0.384, 0.132, 0.128

C[C@@H]([C@H]1CCCc2ccccc2CC1)[C@@H]1CCC[C@@H]2NCCC[C@H]12, C23H35N:

Vibrational wavenumbers, cm⁻¹: 22, 32, 40, 84, 103, 112, 126, 153, 155, 179, 185, 200, 223, 253, 269, 292, 300, 320, 333, 344, 352, 370, 399, 404, 419, 440, 447, 461, 478, 500, 504, 522, 540, 580, 603, 609, 619, 661, 732, 746, 769, 775, 776, 790, 821, 833, 840, 861, 864, 872, 887, 894, 900, 908, 911, 939, 958, 961, 980, 984, 993, 996, 1002, 1024, 1025, 1042, 1051, 1064, 1064, 1070, 1081, 1092, 1107, 1112, 1126, 1130, 1146, 1152, 1160, 1173, 1175, 1183, 1192, 1196, 1206, 1215, 1235, 1243, 1246, 1248, 1273, 1280, 1290, 1295, 1308, 1315, 1317, 1331, 1332, 1340, 1342, 1348, 1351, 1358, 1360, 1369, 1373, 1381, 1383, 1386, 1386, 1389, 1396, 1408, 1414, 1416, 1417, 1419, 1483, 1484, 1485, 1486, 1488, 1492, 1494, 1496, 1500, 1503, 1504, 1508, 1514, 1514, 1516, 1531, 1627, 1652, 2981, 3003, 3005, 3011, 3013, 3017, 3017, 3018, 3021, 3027, 3031, 3033, 3035, 3036, 3038, 3045, 3050, 3059, 3067, 3069, 3072, 3073, 3077, 3079, 3084, 3087, 3094, 3098, 3106, 3117, 3162, 3165, 3187, 3203, 3503
Zero-point energy: 1425 kJ/mol
Entropy at 298.15 K (vibrations below 60 cm^-1 counted as 60): 620.1 J/(mol K)
Rotational constants (GHz): 0.660, 0.099, 0.097